## Enthalpies of isomers, calculated (gas phase, 298.15 K, from a machine-learned potential, ±0.2 kcal/mol)

### C12H16

isomer                          ΔH relative to the lowest isomer listed (kcal/mol)
C=C[C@H]1C=C[C@H](C2CCC2)C=C1   0.0
C=C[C@H]1C=C[C@@H](C2CCC2)C=C1  0.0

### C14H18

isomer                            ΔH relative to the lowest isomer listed (kcal/mol)
c1ccc([C@@H]2CCC[C@H]2C2CC2)cc1   0.0
c1ccc([C@@H]2CCC[C@@H]2C2CC2)cc1  1.2